**Computed reaction enthalpies from bond strengths (isolated molecules, 298.15 K, bond dissociation enthalpies in kJ/mol, from a machine-learned potential, ±2 kJ/mol)**

NC(=O)CC(=O)NCC(=O)O + hydrogen ([H][H]) -> CNC(=O)CC(N)=O + formic acid (O=CO); broken C-C in NC(=O)CC(=O)NCC(=O)O 358.9, H-H in hydrogen ([H][H]) 435.4; formed C-H in CNC(=O)CC(N)=O 392.0, C-H in formic acid (O=CO) 411.6; ΔH 794.3 - 803.6 = -9.3 kJ/mol

NC(=O)CC(=O)NCC(F)(F)F + hydrogen sulfide (S) -> FC(F)(F)CS + NC(=O)CC(N)=O; broken C-N in NC(=O)CC(=O)NCC(F)(F)F 415.7, S-H in hydrogen sulfide (S) 380.5; formed C-S in FC(F)(F)CS 315.7, N-H in NC(=O)CC(N)=O 477.9; ΔH 796.2 - 793.6 = 2.6 kJ/mol